Computed positions (Å) and forces (kcal/mol/Å, ±0.2), distorted molecules. Atoms in the order of the SMILES, hydrogens last

**CC(=O)O[C@H](S)CCN**

Energy above the relaxed shape: 25.4 kcal/mol

Positions:
C1 -1.953 2.465 -0.221
C2 -1.621 1.080 0.270
O3 -2.563 0.309 0.742
O4 -0.343 0.811 0.331
C5 0.031 -0.465 0.915
S6 -0.075 -0.486 2.726
C7 1.454 -0.631 0.504
C8 1.745 -0.742 -0.981
N9 0.909 -1.877 -1.553
H10 -1.394 2.491 -1.238
H11 -2.978 2.500 -0.392
H12 -1.522 3.125 0.402
H13 -0.602 -1.206 0.487
H14 -1.410 -0.617 2.747
H15 1.836 -1.625 0.893
H16 2.114 0.172 0.918
H17 1.247 0.150 -1.447
H18 2.746 -0.808 -1.204
H19 0.897 -1.829 -2.565
H20 1.290 -2.714 -1.286

Forces:
C1 44.8 -86.0 -95.1
C2 -115.8 -49.9 64.5
O3 93.2 59.9 -47.0
O4 6.6 -4.0 1.6
C5 7.9 18.5 0.5
S6 -5.0 1.0 -8.9
C7 58.1 -34.3 11.1
C8 -121.4 12.1 -19.5
N9 -4.4 73.4 -3.5
H10 -22.3 11.2 34.6
H11 -36.6 11.2 0.4
H12 25.3 58.9 47.8
H13 -10.6 -12.6 -4.0
H14 1.7 1.0 0.7
H15 -10.8 25.4 5.2
H16 -15.3 -13.8 -1.6
H17 24.2 -11.4 3.1
H18 53.3 -0.8 -8.1
H19 2.2 -1.1 3.8
H20 25.0 -58.7 14.5

**CC(=O)c1ccc(CF)s1**

Energy above the relaxed shape: 11.4 kcal/mol

Positions:
C1 -1.912 0.070 -2.525
C2 -0.552 0.642 -2.073
O3 0.055 1.300 -2.778
C4 -0.128 0.233 -0.712
C5 -0.764 -0.563 0.242
C6 -0.011 -0.618 1.424
C7 1.160 0.048 1.328
C8 2.184 0.193 2.419
F9 1.780 -0.584 3.510
S10 1.370 0.827 -0.145
H11 -2.792 0.379 -1.888
H12 -2.131 0.403 -3.566
H13 -1.904 -1.031 -2.480
H14 -1.734 -1.018 0.073
H15 -0.284 -1.205 2.298
H16 2.404 1.198 2.705
H17 3.166 -0.252 2.061

Forces:
C1 -25.3 1.3 -0.6
C2 -115.6 -104.3 86.2
O3 96.8 96.7 -91.5
C4 -11.0 -7.4 2.5
C5 2.9 21.2 -27.2
C6 -14.9 -27.4 15.0
C7 20.5 14.4 29.8
C8 25.7 -51.5 -17.3
F9 4.8 17.1 -7.8
S10 4.5 7.9 -13.1
H11 25.6 -2.6 -10.1
H12 8.1 -6.6 18.9
H13 2.6 8.5 -2.7
H14 4.9 0.7 2.4
H15 1.2 6.4 -4.3
H16 -7.2 15.3 10.4
H17 -23.7 10.4 9.5

**C=C(C)CO/C=C\C**

Energy above the relaxed shape: 3.5 kcal/mol

Positions:
C1 0.717 2.387 -1.386
C2 0.154 1.761 -0.351
C3 -1.319 1.769 -0.088
C4 0.999 1.008 0.636
O5 0.520 -0.314 0.870
C6 0.603 -1.134 -0.218
C7 0.105 -2.370 -0.211
C8 -0.595 -3.001 0.950
H9 0.126 2.963 -2.084
H10 1.785 2.345 -1.553
H11 -1.530 2.157 0.910
H12 -1.844 2.380 -0.820
H13 -1.718 0.755 -0.124
H14 2.041 0.977 0.306
H15 0.959 1.491 1.613
H16 1.099 -0.718 -1.086
H17 0.232 -2.943 -1.118
H18 -0.093 -3.919 1.255
H19 -0.617 -2.380 1.734
H20 -1.621 -3.266 0.693

Forces:
C1 -0.3 -0.3 0.4
C2 0.4 0.3 -0.3
C3 0.0 0.2 0.1
C4 -0.1 -0.3 0.6
O5 0.1 0.1 -0.1
C6 -0.2 -0.5 -0.1
C7 0.3 -0.8 -1.5
C8 1.2 -51.0 -64.4
H9 -0.1 0.2 -0.2
H10 0.2 0.0 0.0
H11 0.0 0.1 0.0
H12 -0.1 -0.1 0.0
H13 0.0 -0.1 0.0
H14 -0.2 0.0 -0.1
H15 0.0 -0.1 -0.3
H16 0.0 0.0 0.1
H17 0.2 0.1 -0.2
H18 0.0 -1.0 -1.2
H19 -2.0 54.4 68.2
H20 0.5 -0.9 -1.2